## Isomers (computed, isolated molecules, 298.15 K)

### C6H5N3S (±1.9 kJ/mol)

isomer	ΔH relative to the lowest isomer listed (kJ/mol)
[N-]=[N+]=N/C=C\c1cccs1	174.4
[N-]=[N+]=Nc1ccc(S)cc1	112.2
CSc1cnc(C#N)nc1	23.0
CSc1cnc(C#N)cn1	17.7
CSc1ccnc(C#N)n1	0.0

### C11H9F4N2PS2 (±1.3 kJ/mol)

isomer	ΔH relative to the lowest isomer listed (kJ/mol)
C[P@](CF)c1nnc(/C(=C/c2ccsc2)C(F)(F)F)s1	11.9
C[P@](CF)c1nnc(/C(=C\c2ccsc2)C(F)(F)F)s1	0.0

### C18H25FN2O2 (±1.4 kJ/mol)

isomer	ΔH relative to the lowest isomer listed (kJ/mol)
CC(=O)[C@]12CCN[C@]1(F)[C@H](N)[C@@H]([C@@H](CO)c1ccccc1)CC2	11.3
CC(=O)[C@]12CCN[C@]1(F)[C@H](N)[C@@H]([C@H](CO)c1ccccc1)CC2	4.1
CC(=O)[C@]12CCN[C@]1(F)[C@H](N)[C@H]([C@@H](CO)c1ccccc1)CC2	0.9
CC(=O)[C@]12CCN[C@]1(F)[C@H](N)[C@H]([C@H](CO)c1ccccc1)CC2	0.0

### C5H6F2N2O2 (±2 kJ/mol)

isomer	ΔH relative to the lowest isomer listed (kJ/mol)
O[C@H](Cc1nnco1)C(F)F	171.3
N#CCN[C@H](C(=O)O)C(F)F	109.4
NC(=O)/C=N/C(=O)CC(F)F	81.2
N#C[C@](N)(CC(F)F)C(=O)O	80.8
N#C[C@](O)(CC(F)F)C(N)=O	79.0
N#CC[C@H](NC(F)F)C(=O)O	58.2
N[C@H]1C(=O)NC(=O)[C@@H]1C(F)F	0.0

### C11H12F3N5OS (±1.3 kJ/mol)

isomer	ΔH relative to the lowest isomer listed (kJ/mol)
CC[C@H](C)Oc1cnn(C(F)(F)F)c1/C=C\c1nnns1	8.2
CC[C@H](C)Oc1cnn(C(F)(F)F)c1/C=C/c1nnns1	0.0

### C14H15N7O2 (±1.4 kJ/mol)

isomer	ΔH relative to the lowest isomer listed (kJ/mol)
CO[C@]1(N)NC[C@@]1(C#Cn1cncn1)CC(=O)c1cnccn1	7.6
CO[C@]1(N)NC[C@]1(C#Cn1cncn1)CC(=O)c1cnccn1	0.0

### C6H11NO (±0.8 kJ/mol)

isomer	ΔH relative to the lowest isomer listed (kJ/mol)
N[C@H]1CCC[C@H]1C=O	0.6
N[C@H]1CCC[C@@H]1C=O	0.0

### C9H10BN3O7S (±1.3 kJ/mol)

isomer	ΔH relative to the lowest isomer listed (kJ/mol)
Nc1[nH]c(C(=O)OB(O)O)c(C(=O)[C@]2(O)CS2)c1/C=N\O	10.4
Nc1[nH]c(C(=O)OB(O)O)c(C(=O)[C@]2(O)CS2)c1/C=N/O	0.0